# Calculated enthalpies of homolysis (gas phase, 298.15 K, some bonds left out, ±1.9 kJ/mol)

## CSc1cnccn1

bond	radicals formed	enthalpy of homolysis (kJ/mol)
C-S	[CH3] + [S]c1cnccn1	309
C-S	C[S] + [c]1cnccn1	353
C-H	[CH2]Sc1cnccn1 + [H]	397
C-H	CSc1[c]nccn1 + [H]	447
C-H	CSc1cn[c]cn1 + [H]	456
C-H	CSc1cnc[c]n1 + [H]	451

## CC#CCNC(=O)CF

bond	radicals formed	enthalpy of homolysis (kJ/mol)
C-C	[CH3] + [C]#CCNC(=O)CF	529
C-C	[C]#CC + [CH2]NC(=O)CF	485
C-N	[CH2]C#CC + [NH]C(=O)CF	363
C-N	CC#CC[NH] + O=[C]CF	419
C-C	CC#CCN[C]=O + [CH2]F	373
C-F	[CH2]C(=O)NCC#CC + [F]	454
C-H	[CH2]C#CCNC(=O)CF + [H]	383
C-H	CC#C[CH]NC(=O)CF + [H]	345
N-H	CC#CC[N]C(=O)CF + [H]	471
C-H	CC#CCNC(=O)[CH]F + [H]	400

## O=CC1CCCC1C=O

bond	radicals formed	enthalpy of homolysis (kJ/mol)
C-C	[CH]=O + O=CC1[CH]CCC1	340
C-H	O=[C]C1CCCC1C=O + [H]	376
C-H	O=C[C]1CCCC1C=O + [H]	360
C-H	O=CC1[CH]CCC1C=O + [H]	410
C-H	O=CC1C[CH]CC1C=O + [H]	406

## Oc1ccc(S)s1

bond	radicals formed	enthalpy of homolysis (kJ/mol)
C-O	[OH] + Sc1cc[c]s1	461
C-S	Oc1cc[c]s1 + [SH]	388
O-H	[O]c1ccc(S)s1 + [H]	287
C-H	Oc1[c]cc(S)s1 + [H]	486
C-H	Oc1c[c]c(S)s1 + [H]	485
S-H	Oc1ccc([S])s1 + [H]	300

## CCC(Cl)C(=O)O

bond	radicals formed	enthalpy of homolysis (kJ/mol)
C-C	[CH3] + [CH2]C(Cl)C(=O)O	377
C-C	[CH2]C + O=C(O)[CH]Cl	343
C-Cl	CC[CH]C(=O)O + [Cl]	314
C-C	CC[CH]Cl + O=[C]O	362
C-O	CCC(Cl)[C]=O + [OH]	451
C-H	[CH2]CC(Cl)C(=O)O + [H]	425
C-H	C[CH]C(Cl)C(=O)O + [H]	409
C-H	CC[C](Cl)C(=O)O + [H]	372
O-H	CCC(Cl)C([O])=O + [H]	458

## NCCC(=O)NCN

bond	radicals formed	enthalpy of homolysis (kJ/mol)
C-N	[NH2] + [CH2]CC(=O)NCN	368
C-C	[CH2]N + [CH2]C(=O)NCN	340
C-C	[CH2]CN + NCN[C]=O	378
C-N	NCC[C]=O + [NH]CN	411
C-N	[NH]C(=O)CCN + [CH2]N	391
C-N	[CH2]NC(=O)CCN + [NH2]	344
N-H	[NH]CCC(=O)NCN + [H]	421
C-H	N[CH]CC(=O)NCN + [H]	386
C-H	NC[CH]C(=O)NCN + [H]	401
N-H	NCCC(=O)[N]CN + [H]	456
C-H	N[CH]NC(=O)CCN + [H]	391
N-H	[NH]CNC(=O)CCN + [H]	429

## N=C(N)CC(N)=O

bond	radicals formed	enthalpy of homolysis (kJ/mol)
C-N	N=[C]CC(N)=O + [NH2]	407
C-C	N=[C]N + [CH2]C(N)=O	369
C-C	[CH2]C(=N)N + N[C]=O	344
C-N	N=C(N)C[C]=O + [NH2]	422
N-H	[N]=C(N)CC(N)=O + [H]	402
N-H	[NH]C(=N)CC(N)=O + [H]	426
C-H	N=C(N)[CH]C(N)=O + [H]	376
N-H	[NH]C(=O)CC(=N)N + [H]	477

## N#CCCC(=O)NO

bond	radicals formed	enthalpy of homolysis (kJ/mol)
C-C	[C]#N + [CH2]CC(=O)NO	503
C-C	[CH2]C#N + [CH2]C(=O)NO	328
C-N	N#CCC[C]=O + [NH]O	328
N-O	N#CCCC([NH])=O + [OH]	295
C-H	N#C[CH]CC(=O)NO + [H]	394
C-H	N#CC[CH]C(=O)NO + [H]	399
N-H	N#CCCC(=O)[N]O + [H]	357
O-H	N#CCCC(=O)N[O] + [H]	327